## Proton affinities (calculated, gas phase, 298.15 K, from a machine-learned potential, ±2 kJ/mol)

### NCN=CCCc1ccccc1

{"ion_formed": "NC[NH+]=CCCc1ccccc1", "atom": "N", "proton_affinity_kj_per_mol": 966.1}
{"ion_formed": "[NH3+]CN=CCCc1ccccc1", "atom": "N", "proton_affinity_kj_per_mol": 951.2}

### CC(C)C1CCN(Cl)CC1

{"ion_formed": "CC(C)C1CC[NH+](Cl)CC1", "atom": "N", "proton_affinity_kj_per_mol": 903.2}

### NCC=CCBr

{"ion_formed": "[NH3+]CC=CCBr", "atom": "N", "proton_affinity_kj_per_mol": 922.3}

### CC(=O)C=C(O)C1CO1

{"ion_formed": "CC(=[OH+])C=C(O)C1CO1", "atom": "O", "proton_affinity_kj_per_mol": 875.4}

### CC(=O)Oc1ncccc1CO

{"ion_formed": "CC(=O)Oc1[nH+]cccc1CO", "atom": "N", "proton_affinity_kj_per_mol": 941.3}

### NCC1CCC(C2CC2)CC1C(N)=O

{"ion_formed": "NC(=O)C1CC(C2CC2)CCC1C[NH3+]", "atom": "N", "proton_affinity_kj_per_mol": 996.4}
{"ion_formed": "NCC1CCC(C2CC2)CC1C(N)=[OH+]", "atom": "O", "proton_affinity_kj_per_mol": 943.5}

### O=C(O)Cc1cc(-c2ccc(Cl)cc2)no1

{"ion_formed": "O=C(O)Cc1cc(-c2ccc(Cl)cc2)[nH+]o1", "atom": "N", "proton_affinity_kj_per_mol": 890.6}
{"ion_formed": "OC(=[OH+])Cc1cc(-c2ccc(Cl)cc2)no1", "atom": "O", "proton_affinity_kj_per_mol": 809.5}
{"ion_formed": "O=C([OH2+])Cc1cc(-c2ccc(Cl)cc2)no1", "atom": "O", "proton_affinity_kj_per_mol": 733.1}

### N#CCCCCN[N+](=O)[O-]

{"ion_formed": "N#CCCCC[NH2+][N+](=O)[O-]", "atom": "N", "proton_affinity_kj_per_mol": 812.8}
{"ion_formed": "[NH+]#CCCCCN[N+](=O)[O-]", "atom": "N", "proton_affinity_kj_per_mol": 800.6}

### CP(C)(=O)C1CC(c2ccccc2)CO1

{"ion_formed": "CP(C)(=[OH+])C1CC(c2ccccc2)CO1", "atom": "O", "proton_affinity_kj_per_mol": 941.4}

### c1ncc(C2CO2)s1

{"ion_formed": "c1[nH+]cc(C2CO2)s1", "atom": "N", "proton_affinity_kj_per_mol": 909.2}

### Nc1ccc(C=CB(O)O)cc1

{"ion_formed": "[NH3+]c1ccc(C=CB(O)O)cc1", "atom": "N", "proton_affinity_kj_per_mol": 879.6}
{"ion_formed": "Nc1ccc(C=CB(O)[OH2+])cc1", "atom": "O", "proton_affinity_kj_per_mol": 815.2}